Computed positions (Å), relaxed positions (Å), forces (eV/Å, ±0.009) and work on the way back, half of force times distance (eV), a distorted molecule. Atoms in the order of the SMILES, hydrogens last

**C/C(=C/C(F)F)B(O)O**

C1: at (-0.18, 1.48, 1.45); relaxed (-0.22, 1.44, 1.48); force (-0.74, -2.85, 3.18); work (0.12)
C2: at (-0.11, 0.41, 0.44); relaxed (-0.10, 0.42, 0.38); force (-0.81, 1.31, -3.09); work (0.10)
C3: at (-0.48, 0.74, -0.83); relaxed (-0.45, 0.75, -0.87); force (0.26, -0.30, -0.38); work (0.01)
C4: at (-0.37, -0.21, -2.00); relaxed (-0.40, -0.19, -2.03); force (-1.60, -0.43, -0.71); work (0.03)
F5: at (-1.03, 0.39, -3.13); relaxed (-1.10, 0.32, -3.07); force (0.65, -1.33, 2.00); work (0.08)
F6: at (0.92, -0.33, -2.45); relaxed (0.90, -0.35, -2.47); force (-0.12, -0.24, 0.40); work (0.00)
B7: at (0.36, -1.01, 0.76); relaxed (0.44, -1.01, 0.78); force (1.01, -0.63, 1.55); work (0.06)
O8: at (1.15, -1.81, -0.01); relaxed (1.17, -1.82, -0.02); force (0.05, 0.65, -1.14); work (0.00)
O9: at (0.11, -1.41, 2.06); relaxed (0.14, -1.44, 2.04); force (0.80, -1.47, -0.63); work (0.04)
H10: at (-0.58, 2.38, 1.12); relaxed (-0.62, 2.38, 1.12); force (-0.50, 1.82, -0.82); work (0.01)
H11: at (-0.88, 1.08, 2.28); relaxed (-0.86, 1.05, 2.28); force (0.97, 0.74, -1.08); work (0.00)
H12: at (0.77, 1.57, 1.97); relaxed (0.76, 1.63, 1.94); force (0.14, 0.36, -0.06); work (0.01)
H13: at (-0.88, 1.70, -1.19); relaxed (-0.82, 1.74, -1.11); force (0.35, -0.27, 0.71); work (0.03)
H14: at (-0.80, -1.27, -1.74); relaxed (-0.78, -1.19, -1.82); force (0.79, 2.00, -1.14); work (0.13)
H15: at (1.46, -1.40, -0.86); relaxed (1.43, -1.42, -0.86); force (-0.47, -0.56, 1.15); work (0.01)
H16: at (0.58, -2.28, 2.18); relaxed (0.52, -2.30, 2.22); force (-0.79, 1.17, 0.04); work (0.01)

Sum of the work: 0.65 eV. Energy above the relaxed shape: 0.68 eV